**Computed conformers (gas phase, atoms numbered as in the SMILES, hydrogens last, ±0.4 kJ/mol)**

O=C(CCF)[C@@H](O)CF

conformer: shape | energy above the lowest (kJ/mol)
1: O1-C2-C3-C4 27°; C2-C3-C4-F5 69°; O1-C2-C6-O7 -3°; C2-C6-O7-H15 1°; C2-C6-C8-F9 67°; hydrogen bond O7-H···O1 1.98 Å | 0.00
2: O1-C2-C3-C4 -51°; C2-C3-C4-F5 -64°; O1-C2-C6-O7 -2°; C2-C6-O7-H15 2°; C2-C6-C8-F9 77°; hydrogen bond O7-H···O1 1.98 Å | 0.34
3: O1-C2-C3-C4 5°; C2-C3-C4-F5 180°; O1-C2-C6-O7 -3°; C2-C6-O7-H15 1°; C2-C6-C8-F9 70°; hydrogen bond O7-H···O1 1.97 Å | 0.95
4: O1-C2-C3-C4 133°; C2-C3-C4-F5 -55°; O1-C2-C6-O7 -4°; C2-C6-O7-H15 2°; C2-C6-C8-F9 69°; hydrogen bond O7-H···O1 1.96 Å | 1.42
5: O1-C2-C3-C4 -16°; C2-C3-C4-F5 -73°; O1-C2-C6-O7 -174°; C2-C6-O7-H15 84°; C2-C6-C8-F9 -71° | 7.82

17
O=C(CCF)[C@@H](O)CF conformer 1, 0.00 kJ/mol
O 0.7985 0.6434 1.4864
C 0.2213 0.1356 0.5491
C 0.9556 -0.4202 -0.6467
C 2.3520 -0.8674 -0.2969
F 2.2724 -1.9956 0.5076
C -1.2981 0.0742 0.5740
O -1.7831 0.5825 1.7829
C -1.9237 0.8989 -0.5435
F -1.6362 0.3398 -1.7795
H 0.9974 0.3707 -1.4003
H 0.3898 -1.2371 -1.0915
H 2.8853 -0.1007 0.2602
H 2.9096 -1.1383 -1.1911
H -1.5947 -0.9725 0.4453
H -1.0014 0.8571 2.2834
H -1.5420 1.9193 -0.5282
H -3.0025 0.9102 -0.4111

17
O=C(CCF)[C@@H](O)CF conformer 2, 0.34 kJ/mol
O -0.3452 -1.8564 0.4981
C -0.0029 -0.8625 -0.1064
C 1.3661 -0.2538 0.0893
C 1.6386 -0.0482 1.5611
F 0.7206 0.8695 2.0585
C -0.9786 -0.2149 -1.0721
O -2.1601 -0.9599 -1.1291
C -1.3392 1.2093 -0.6539
F -0.3108 2.0808 -0.9770
H 1.4608 0.6843 -0.4513
H 2.0961 -0.9620 -0.3088
H 2.6344 0.3568 1.7266
H 1.5114 -0.9754 2.1153
H -0.5011 -0.1627 -2.0579
H -2.0402 -1.6894 -0.5042
H -1.5221 1.2786 0.4172
H -2.2276 1.5058 -1.2054

17
O=C(CCF)[C@@H](O)CF conformer 3, 0.95 kJ/mol
O 0.0312 -1.7758 0.3370
C 0.0451 -0.6290 -0.0643
C 1.1248 0.3406 0.3169
C 2.2113 -0.3210 1.1316
F 3.1697 0.6310 1.4432
C -1.0699 -0.1717 -0.9957
O -1.9264 -1.2416 -1.2747
C -1.9153 0.9418 -0.3913
F -1.1863 2.1178 -0.3193
H 1.5385 0.7864 -0.5895
H 0.6761 1.1652 0.8732
H 2.6976 -1.1203 0.5765
H 1.8207 -0.7258 2.0621
H -0.6101 0.2081 -1.9146
H -1.5793 -1.9919 -0.7710
H -2.2499 0.6786 0.6119
H -2.7777 1.1075 -1.0320

17
O=C(CCF)[C@@H](O)CF conformer 4, 1.42 kJ/mol
O 1.5303 -0.7222 -1.4342
C 0.6341 -0.2984 -0.7364
C -0.4236 0.6267 -1.2836
C -1.8311 0.2283 -0.9015
F -2.0534 -1.0863 -1.2912
C 0.6123 -0.7036 0.7333
O 1.6438 -1.6126 0.9913
C 0.8295 0.4886 1.6562
F -0.2626 1.3467 1.6133
H -0.3071 0.6479 -2.3649
H -0.2391 1.6292 -0.8908
H -1.9959 0.2901 0.1711
H -2.5579 0.8547 -1.4139
H -0.3583 -1.1557 0.9582
H 2.1198 -1.7087 0.1535
H 1.7176 1.0484 1.3647
H 0.9415 0.1270 2.6750

O=C(CCF)C(O)O

1: O1-C2-C3-C4 0°; C2-C3-C4-F5 179°; O1-C2-C6-O7 115°; C2-C6-O7-H14 -171°; C2-C6-O8-H15 19°; hydrogen bond O8-H···O1 2.06 Å | 0.00
2: O1-C2-C3-C4 30°; C2-C3-C4-F5 69°; O1-C2-C6-O7 -1°; C2-C6-O7-H14 2°; C2-C6-O8-H15 -85°; hydrogen bond O7-H···O1 1.99 Å | 2.28
3: O1-C2-C3-C4 1°; C2-C3-C4-F5 -180°; O1-C2-C6-O7 -117°; C2-C6-O7-H14 87°; C2-C6-O8-H15 -6°; hydrogen bond O8-H···O1 1.98 Å | 2.72
4: O1-C2-C3-C4 147°; C2-C3-C4-F5 -58°; O1-C2-C6-O7 1°; C2-C6-O7-H14 1°; C2-C6-O8-H15 -92°; hydrogen bond O7-H···O1 1.97 Å | 2.78
5: O1-C2-C3-C4 75°; C2-C3-C4-F5 -176°; O1-C2-C6-O7 -116°; C2-C6-O7-H14 176°; C2-C6-O8-H15 -18°; hydrogen bond O8-H···O1 2.07 Å | 3.41

15
O=C(CCF)C(O)O conformer 1, 0.00 kJ/mol
O -0.5844 -0.7102 1.3797
C -0.1095 -0.4045 0.3084
C 0.5136 0.9289 0.0307
C 0.4683 1.8379 1.2352
F 1.0814 3.0380 0.9082
C -0.1753 -1.4114 -0.8445
O -1.0057 -0.7873 -1.7982
O -0.6684 -2.6226 -0.4055
H 1.5465 0.7698 -0.2885
H -0.0051 1.3757 -0.8186
H 0.9993 1.4071 2.0809
H -0.5557 2.0512 1.5328
H 0.8183 -1.5875 -1.2657
H -1.1916 -1.4373 -2.4802
H -1.1317 -2.4476 0.4254

15
O=C(CCF)C(O)O conformer 2, 2.28 kJ/mol
O 1.5261 -0.5883 -0.0486
C 0.4757 -0.0099 0.1197
C -0.7861 -0.3602 -0.6271
C -0.8382 -1.8175 -1.0076
F -0.9982 -2.5756 0.1443
C 0.4159 1.1842 1.0789
O 1.6599 1.3969 1.6404
O -0.0384 2.3116 0.3657
H -1.6593 -0.0837 -0.0370
H -0.8098 0.2608 -1.5258
H 0.0862 -2.1335 -1.4855
H -1.6858 -2.0225 -1.6583
H -0.3337 1.0018 1.8516
H 2.2487 0.7388 1.2422
H 0.7369 2.6973 -0.0529

15
O=C(CCF)C(O)O conformer 3, 2.72 kJ/mol
O 0.4216 -0.2862 -1.5339
C 0.0697 0.1773 -0.4689
C -0.6079 -0.6293 0.5962
C -0.7727 -2.0758 0.1969
F -1.4116 -2.7504 1.2257
C 0.3598 1.6543 -0.1614
O 1.2226 1.7180 0.9513
O 0.9064 2.2608 -1.2750
H -1.5810 -0.1766 0.8026
H -0.0288 -0.5389 1.5160
H 0.1902 -2.5525 0.0268
H -1.3787 -2.1766 -0.7007
H -0.5551 2.1650 0.1432
H 2.1176 1.6562 0.6044
H 1.0479 1.5548 -1.9233

15
O=C(CCF)C(O)O conformer 4, 2.78 kJ/mol
O 1.3364 -1.1042 1.2377
C 0.5959 -0.4513 0.5360
C 1.1093 0.5839 -0.4318
C 0.2809 0.7165 -1.6867
F 0.2276 -0.5158 -2.3290
C -0.9225 -0.6230 0.6916
O -1.1847 -1.5340 1.6959
O -1.4864 0.6407 0.9771
H 1.0968 1.5446 0.0888
H 2.1430 0.3373 -0.6652
H 0.7317 1.4286 -2.3743
H -0.7400 1.0216 -1.4675
H -1.3639 -0.9516 -0.2504
H -0.3204 -1.8041 2.0417
H -1.5037 0.7109 1.9360

O=C(CCF)[C@@H](O)OC(F)(F)F

1: O1-C2-C3-C4 72°; C2-C3-C4-F5 62°; O1-C2-C6-O7 -8°; C2-C6-O7-H18 18°; C2-C6-O8-C9 146°; hydrogen bond O7-H···O1 2.06 Å | 0.00
2: O1-C2-C3-C4 144°; C2-C3-C4-F5 -54°; O1-C2-C6-O7 -4°; C2-C6-O7-H18 15°; C2-C6-O8-C9 158°; hydrogen bond O7-H···O1 2.01 Å | 0.68
3: O1-C2-C3-C4 -3°; C2-C3-C4-F5 178°; O1-C2-C6-O7 -11°; C2-C6-O7-H18 21°; C2-C6-O8-C9 147°; hydrogen bond O7-H···O1 2.06 Å | 1.13
4: O1-C2-C3-C4 0°; C2-C3-C4-F5 180°; O1-C2-C6-O7 -9°; C2-C6-O7-H18 20°; C2-C6-O8-C9 149°; hydrogen bond O7-H···O1 2.05 Å | 1.16

18
O=C(CCF)[C@@H](O)OC(F)(F)F conformer 1, 0.00 kJ/mol
O 1.4054 1.6019 -0.7938
C 0.7178 0.6632 -0.4696
C 0.8098 -0.6878 -1.1282
C 2.0952 -1.3666 -0.7042
F 2.0682 -1.5473 0.6733
C -0.2869 0.8462 0.6705
O -0.1361 2.0535 1.2812
O -1.5602 0.7321 -0.0038
C -2.5421 0.1585 0.7139
F -2.7080 0.7236 1.9051
F -2.2999 -1.1422 0.9336
F -3.6657 0.2575 0.0307
H -0.0440 -1.3085 -0.8641
H 0.8260 -0.5410 -2.2077
H 2.9607 -0.7506 -0.9408
H 2.1946 -2.3455 -1.1673
H -0.2014 0.0411 1.4001
H 0.3666 2.6121 0.6713

18
O=C(CCF)[C@@H](O)OC(F)(F)F conformer 2, 0.68 kJ/mol
O 2.2607 -0.9406 -0.7560
C 1.2079 -0.6654 -0.2333
C 0.4278 -1.6498 0.5967
C -0.2792 -1.0295 1.7787
F 0.6483 -0.3304 2.5423
C 0.6215 0.7315 -0.4950
O 1.4742 1.4842 -1.2434
O -0.6123 0.4262 -1.1866
C -1.5587 1.3833 -1.1521
F -1.9636 1.6362 0.1023
F -1.1541 2.5365 -1.6654
F -2.5999 0.9504 -1.8390
H 1.1196 -2.4256 0.9171
H -0.3191 -2.1066 -0.0570
H -0.7194 -1.7980 2.4096
H -1.0536 -0.3272 1.4771
H 0.3804 1.2540 0.4300
H 2.1193 0.8707 -1.6260

18
O=C(CCF)[C@@H](O)OC(F)(F)F conformer 3, 1.13 kJ/mol
O -0.4174 0.3839 -2.0408
C -0.2317 0.3845 -0.8457
C 0.9053 1.0923 -0.1764
C 1.8315 1.7439 -1.1765
F 2.8327 2.4038 -0.4844
C -1.2060 -0.4059 0.0401
O -2.3010 -0.8031 -0.6648
O -0.4082 -1.5234 0.4848
C -0.6818 -1.9702 1.7244
F -0.3559 -1.0645 2.6579
F 0.0305 -3.0581 1.9375
F -1.9688 -2.2526 1.8981
H 0.4908 1.8413 0.5032
H 1.4452 0.3770 0.4457
H 2.2967 1.0039 -1.8240
H 1.3065 2.4715 -1.7911
H -1.5190 0.1680 0.9115
H -2.0495 -0.7924 -1.5996

18
O=C(CCF)[C@@H](O)OC(F)(F)F conformer 4, 1.16 kJ/mol
O -1.4155 -1.4258 -0.6663
C -0.6276 -0.7111 -0.0904
C -1.0119 0.2630 0.9797
C -2.4994 0.2514 1.2449
F -2.7752 1.1701 2.2435
C 0.8519 -0.7887 -0.4963
O 1.0761 -1.8359 -1.3373
O 1.0829 0.4864 -1.1310
C 2.3323 0.9737 -1.0109
F 3.2605 0.1250 -1.4390
F 2.6293 1.2612 0.2644
F 2.4090 2.0858 -1.7141
H -0.4578 0.0176 1.8891
H -0.6814 1.2580 0.6777
H -3.0603 0.5347 0.3572
H -2.8381 -0.7263 1.5802
H 1.5054 -0.8675 0.3721
H 0.2199 -2.0714 -1.7235